Conformers (computed, isolated molecules, atoms numbered as in the SMILES, hydrogens last, machine-learned potential, ±0.1 kcal/mol)

**CC(=O)/C=C/C(=O)OCc1cccs1**

conformer: shape, ΔE (kcal/mol)
- 1: C1-C2-C4-C5 0°; C4-C5-C6-O7 1°; C5-C6-O8-C9 -178°; C6-O8-C9-C10 83°; O8-C9-C10-C11 -92°, 0.00
- 2: C1-C2-C4-C5 177°; C4-C5-C6-O7 -3°; C5-C6-O8-C9 178°; C6-O8-C9-C10 -84°; O8-C9-C10-C11 93°, 0.22
- 3: C1-C2-C4-C5 175°; C4-C5-C6-O7 -2°; C5-C6-O8-C9 -177°; C6-O8-C9-C10 82°; O8-C9-C10-C11 -95°, 0.23
- 4: C1-C2-C4-C5 0°; C4-C5-C6-O7 1°; C5-C6-O8-C9 180°; C6-O8-C9-C10 -179°; O8-C9-C10-C11 -106°, 0.77
- 5: C1-C2-C4-C5 1°; C4-C5-C6-O7 180°; C5-C6-O8-C9 179°; C6-O8-C9-C10 179°; O8-C9-C10-C11 -106°, 0.98

**CC(=O)/C=C\C(=O)OCc1cccs1**

- 1: C1-C2-C4-C5 79°; C4-C5-C6-O7 4°; C5-C6-O8-C9 177°; C6-O8-C9-C10 -81°; O8-C9-C10-C11 95°, 0.00
- 2: C1-C2-C4-C5 -82°; C4-C5-C6-O7 1°; C5-C6-O8-C9 180°; C6-O8-C9-C10 179°; O8-C9-C10-C11 107°, 0.90
- 3: C1-C2-C4-C5 -99°; C4-C5-C6-O7 -159°; C5-C6-O8-C9 -171°; C6-O8-C9-C10 177°; O8-C9-C10-C11 -71°, 1.08